**Computed bond dissociation enthalpy by substituent (gas phase, 298.15 K, machine-learned potential, ±2 kJ/mol)**

| substituent | molecule | product | bond dissociation enthalpy (kJ/mol) |
| --- | --- | --- | --- |
| tert-butyl | CC(C)(C)C(CC=O)CCCl | CC(C)(C)[CH]CCCl + [CH2]C=O | 329.2 |
| ethyl | CCC(CC=O)CCCl | CC[CH]CCCl + [CH2]C=O | 337.2 |
| H | O=CCCCCCl | [CH2]C=O + [CH2]CCCl | 348.5 |
| bromo | O=CCC(Br)CCCl | [CH2]C=O + ClCC[CH]Br | 342.0 |
| fluoromethyl | O=CCC(CF)CCCl | [CH2]C=O + FC[CH]CCCl | 346.6 |
| propargyl | C#CCC(CC=O)CCCl | C#CC[CH]CCCl + [CH2]C=O | 342.2 |
| isopropenyl | C=C(C)C(CC=O)CCCl | C=C(C)[CH]CCCl + [CH2]C=O | 289.4 |